**Binding of pairs of molecules, calculated (gas phase, best geometry found, against the relaxed molecules far apart, machine-learned potential, ±0.004 eV)**

{"pair": "N#CCOC=O with Clc1ccccc1", "energy_gained_on_contact_ev": 0.234, "closest_contact": "N···H 2.73 Å"}
{"pair": "OC/C=C/F with S", "energy_gained_on_contact_ev": 0.149, "closest_contact": "H···S 2.53 Å"}
{"pair": "C=CCC(=O)F with C1CCOC1", "energy_gained_on_contact_ev": 0.304, "closest_contact": "H···O 2.55 Å"}
{"pair": "C=C with NN", "energy_gained_on_contact_ev": 0.116, "closest_contact": "H···H 2.46 Å"}
{"pair": "O=NCC[SiH3] with N", "energy_gained_on_contact_ev": 0.149, "closest_contact": "N···H 2.45 Å"}
{"pair": "NCCCCF with C#C", "energy_gained_on_contact_ev": 0.161, "closest_contact": "N···H 2.24 Å"}
{"pair": "CN(C)C with O=c1cccc[nH]1", "energy_gained_on_contact_ev": 0.508, "closest_contact": "N···H 1.85 Å"}
{"pair": "C1CN1 with Nc1ccccc1", "energy_gained_on_contact_ev": 0.300, "closest_contact": "N···H 2.08 Å"}